**Computed effects of one substituent (gas phase, 298.15 K, from a machine-learned potential, ±0.6 kcal/mol)**

Bond dissociation enthalpy:

substituent	molecule	product	bond dissociation enthalpy (kcal/mol)
ethyl	CCCC(=O)Nc1cccc(F)c1	CCCC(=O)Nc1cc[c]c(F)c1 + [H]	115.9
isopropyl	CC(C)CC(=O)Nc1cccc(F)c1	CC(C)CC(=O)Nc1cc[c]c(F)c1 + [H]	115.9
hydroxymethyl	O=C(CCO)Nc1cccc(F)c1	O=C(CCO)Nc1cc[c]c(F)c1 + [H]	116.1
chloro	O=C(CCl)Nc1cccc(F)c1	O=C(CCl)Nc1cc[c]c(F)c1 + [H]	116.0
mercapto	O=C(CS)Nc1cccc(F)c1	O=C(CS)Nc1cc[c]c(F)c1 + [H]	115.9
ethynyl	C#CCC(=O)Nc1cccc(F)c1	C#CCC(=O)Nc1cc[c]c(F)c1 + [H]	115.9
formyl	O=CCC(=O)Nc1cccc(F)c1	O=CCC(=O)Nc1cc[c]c(F)c1 + [H]	115.9
bromo	O=C(CBr)Nc1cccc(F)c1	O=C(CBr)Nc1cc[c]c(F)c1 + [H]	116.0
cyano	N#CCC(=O)Nc1cccc(F)c1	N#CCC(=O)Nc1cc[c]c(F)c1 + [H]	116.0
methylthio	CSCC(=O)Nc1cccc(F)c1	CSCC(=O)Nc1cc[c]c(F)c1 + [H]	116.0
nitro	O=C(C[N+](=O)[O-])Nc1cccc(F)c1	O=C(C[N+](=O)[O-])Nc1cc[c]c(F)c1 + [H]	115.7
amino	NCC(=O)Nc1cccc(F)c1	NCC(=O)Nc1cc[c]c(F)c1 + [H]	115.9

substituent	molecule	product	bond dissociation enthalpy (kcal/mol)
vinyl	C=CCC(C)(C)C(=O)O	C=C[CH]C(C)(C)C(=O)O + [H]	87.3
chloro	CC(C)(CCl)C(=O)O	CC(C)([CH]Cl)C(=O)O + [H]	98.5
acetoxy	CC(=O)OCC(C)(C)C(=O)O	CC(=O)O[CH]C(C)(C)C(=O)O + [H]	98.7
acetamido	CC(=O)NCC(C)(C)C(=O)O	CC(=O)N[CH]C(C)(C)C(=O)O + [H]	94.7
methylthio	CSCC(C)(C)C(=O)O	CS[CH]C(C)(C)C(=O)O + [H]	92.8
aminomethyl	CC(C)(CCN)C(=O)O	CC(C)([CH]CN)C(=O)O + [H]	98.6
nitro	CC(C)(C[N+](=O)[O-])C(=O)O	CC(C)([CH][N+](=O)[O-])C(=O)O + [H]	97.9
carboxy	CC(C)(CC(=O)O)C(=O)O	CC(C)([CH]C(=O)O)C(=O)O + [H]	95.9
acetyl	CC(=O)CC(C)(C)C(=O)O	CC(=O)[CH]C(C)(C)C(=O)O + [H]	93.8
fluoro	CC(C)(CF)C(=O)O	CC(C)([CH]F)C(=O)O + [H]	100.5
cyano	CC(C)(CC#N)C(=O)O	CC(C)([CH]C#N)C(=O)O + [H]	94.4
dimethylamino	CN(C)CC(C)(C)C(=O)O	CN(C)[CH]C(C)(C)C(=O)O + [H]	94.2

Hydrolysis of the C(=O)-N bond with O:

substituent	molecule	product	reaction enthalpy (kcal/mol)
nitroamino	O=CCNC(=O)CN[N+](=O)[O-]	NCC=O + O=C(O)CN[N+](=O)[O-]	7.5
methoxy	COCC(=O)NCC=O	COCC(=O)O + NCC=O	9.3
cyano	N#CCC(=O)NCC=O	N#CCC(=O)O + NCC=O	9.2
amino	NCC(=O)NCC=O	NCC(=O)O + NCC=O	7.2
azido	[N-]=[N+]=NCC(=O)NCC=O	NCC=O + [N-]=[N+]=NCC(=O)O	8.2
methylthio	CSCC(=O)NCC=O	CSCC(=O)O + NCC=O	8.6
bromo	O=CCNC(=O)CBr	NCC=O + O=C(O)CBr	9.7
trifluoromethyl	O=CCNC(=O)CC(F)(F)F	NCC=O + O=C(O)CC(F)(F)F	7.7
hydroxy	O=CCNC(=O)CO	NCC=O + O=C(O)CO	7.1
azidocarbonyl	[N-]=[N+]=NC(=O)CC(=O)NCC=O	NCC=O + [N-]=[N+]=NC(=O)CC(=O)O	8.5
dimethylamino	CN(C)CC(=O)NCC=O	CN(C)CC(=O)O + NCC=O	8.2
cyclopropyl	O=CCNC(=O)CC1CC1	NCC=O + O=C(O)CC1CC1	6.0